Computed acidities (gas phase, 298.15 K, ±2 kJ/mol):

CC(=O)OCNS(=O)(=O)CCO

{"ion_formed": "CC(=O)OC[N-]S(=O)(=O)CCO", "atom": "N", "deprotonation_enthalpy_kj_per_mol": 1395.2}
{"ion_formed": "[CH2-]C(=O)OCNS(=O)(=O)CCO", "atom": "C", "deprotonation_enthalpy_kj_per_mol": 1459.0}
{"ion_formed": "CC(=O)OCNS(=O)(=O)[CH-]CO", "atom": "C", "deprotonation_enthalpy_kj_per_mol": 1496.9}

CC(=O)OCNS(=O)(=O)CCc1ccccc1

{"ion_formed": "CC(=O)OC[N-]S(=O)(=O)CCc1ccccc1", "atom": "N", "deprotonation_enthalpy_kj_per_mol": 1408.0}
{"ion_formed": "[CH2-]C(=O)OCNS(=O)(=O)CCc1ccccc1", "atom": "C", "deprotonation_enthalpy_kj_per_mol": 1472.6}
{"ion_formed": "CC(=O)OCNS(=O)(=O)[CH-]Cc1ccccc1", "atom": "C", "deprotonation_enthalpy_kj_per_mol": 1503.8}